Calculated conformers (gas phase, atoms numbered as in the SMILES, hydrogens last, machine-learned potential, ±0.004 eV)

CCCNC(=O)CC#N

conformer,shape,relative energy (eV)
1,C1-C2-C3-N4 180°; C2-C3-N4-C5 83°; C3-N4-C5-O6 2°; N4-C5-C7-C8 3°,0.000
2,C1-C2-C3-N4 -63°; C2-C3-N4-C5 -84°; C3-N4-C5-O6 -2°; N4-C5-C7-C8 -4°,0.002

CCCNC(=O)CC(=O)OC

conformer,shape,relative energy (eV)
1,C1-C2-C3-N4 63°; C2-C3-N4-C5 81°; C3-N4-C5-O6 3°; N4-C5-C7-C8 29°; C5-C7-C8-O9 -33°; hydrogen bond N4-H···O9 1.97 Å,0.000
2,C1-C2-C3-N4 -63°; C2-C3-N4-C5 104°; C3-N4-C5-O6 0°; N4-C5-C7-C8 -25°; C5-C7-C8-O9 39°; hydrogen bond N4-H···O9 1.97 Å,0.010
3,C1-C2-C3-N4 -62°; C2-C3-N4-C5 104°; C3-N4-C5-O6 0°; N4-C5-C7-C8 -20°; C5-C7-C8-O9 28°; hydrogen bond N4-H···O9 1.95 Å,0.011
4,C1-C2-C3-N4 -179°; C2-C3-N4-C5 -150°; C3-N4-C5-O6 1°; N4-C5-C7-C8 22°; C5-C7-C8-O9 -28°; hydrogen bond N4-H···O9 1.96 Å,0.034
5,C1-C2-C3-N4 64°; C2-C3-N4-C5 150°; C3-N4-C5-O6 -2°; N4-C5-C7-C8 -21°; C5-C7-C8-O9 25°; hydrogen bond N4-H···O9 1.94 Å,0.038